## Conformers, calculated (gas phase, atoms numbered as in the SMILES, hydrogens last, from a machine-learned potential, ±0.4 kJ/mol)

### O/N=C/c1cc[nH]c1

| conformer | shape | ΔE (kJ/mol) |
| --- | --- | --- |
| 1 | H9-O1-N2-C3 -180°; N2-C3-C4-C5 0° | 0.0 |
| 2 | H9-O1-N2-C3 180°; N2-C3-C4-C5 179° | 3.0 |

### O/N=C\c1cc[nH]n1

| conformer | shape | ΔE (kJ/mol) |
| --- | --- | --- |
| 1 | H9-O1-N2-C3 180°; N2-C3-C4-C5 0° | 0.0 |
| 2 | H9-O1-N2-C3 0°; N2-C3-C4-C5 180°; hydrogen bond O1-H···N8 1.81 Å | 6.9 |
| 3 | H9-O1-N2-C3 -180°; N2-C3-C4-C5 179° | 19.3 |

### O/N=C\c1ccc(B(O)O)cc1

| conformer | shape | ΔE (kJ/mol) |
| --- | --- | --- |
| 1 | H13-O1-N2-C3 -180°; N2-C3-C4-C5 -2°; C6-C7-B8-O9 5°; C7-B8-O9-H17 1°; C7-B8-O10-H18 -180° | 0.0 |
| 2 | H13-O1-N2-C3 -180°; N2-C3-C4-C5 -1°; C6-C7-B8-O9 171°; C7-B8-O9-H17 -2°; C7-B8-O10-H18 179° | 0.8 |
| 3 | H13-O1-N2-C3 -180°; N2-C3-C4-C5 180°; C6-C7-B8-O9 179°; C7-B8-O9-H17 180°; C7-B8-O10-H18 -180° | 8.2 |
| 4 | H13-O1-N2-C3 6°; N2-C3-C4-C5 -132°; C6-C7-B8-O9 180°; C7-B8-O9-H17 -180°; C7-B8-O10-H18 180° | 28.7 |

### O/N=C/c1ccc(C(F)(F)F)cn1

| conformer | shape | ΔE (kJ/mol) |
| --- | --- | --- |
| 1 | H14-O1-N2-C3 180°; N2-C3-C4-C5 0°; C6-C7-C8-F9 99° | 0.0 |
| 2 | H14-O1-N2-C3 -180°; N2-C3-C4-C5 0°; C6-C7-C8-F9 0° | 0.2 |
| 3 | H14-O1-N2-C3 180°; N2-C3-C4-C5 -180°; C6-C7-C8-F9 23° | 15.1 |